Vibrations (calculated, gas phase, harmonic):

**c1cc(CS[C@@H]2C[C@H]3CS[C@@H]3CO2)c[nH]1, C11H15NOS2**

Frequencies (harmonic, cm-1): 27, 38, 60, 90, 116, 147, 190, 234, 261, 302, 311, 336, 361, 421, 456, 469, 494, 508, 613, 625, 638, 671, 692, 708, 731, 747, 794, 815, 845, 857, 861, 879, 904, 924, 965, 976, 982, 1018, 1065, 1080, 1087, 1089, 1126, 1148, 1154, 1157, 1167, 1181, 1215, 1249, 1256, 1263, 1270, 1296, 1314, 1319, 1322, 1361, 1379, 1402, 1419, 1429, 1458, 1475, 1487, 1492, 1508, 1527, 1615, 3032, 3040, 3046, 3053, 3054, 3068, 3083, 3098, 3108, 3124, 3147, 3246, 3266, 3274, 3697
Zero-point energy: 155.4 kcal/mol
Entropy at 298.15 K (vibrations below 60 cm^-1 counted as 60): 493.9 J/(mol K)
Rotational constants (GHz): 0.810, 0.328, 0.272

**c1cc(CS[C@@H]2C[C@H]3CS[C@H]3CO2)c[nH]1, C11H15NOS2**

Frequencies (harmonic, cm-1): 25, 42, 49, 80, 106, 152, 175, 245, 260, 308, 317, 327, 349, 384, 473, 480, 499, 535, 617, 630, 639, 697, 708, 712, 735, 754, 795, 807, 862, 869, 879, 901, 904, 930, 933, 978, 1003, 1035, 1063, 1073, 1078, 1088, 1109, 1122, 1140, 1155, 1166, 1186, 1222, 1248, 1258, 1266, 1273, 1296, 1316, 1331, 1341, 1356, 1367, 1392, 1405, 1429, 1471, 1477, 1477, 1491, 1508, 1528, 1611, 2997, 3004, 3039, 3066, 3066, 3077, 3091, 3101, 3116, 3124, 3140, 3248, 3260, 3274, 3692
Zero-point energy: 155.4 kcal/mol
Entropy at 298.15 K (vibrations below 60 cm^-1 counted as 60): 495.7 J/(mol K)
Rotational constants (GHz): 0.763, 0.325, 0.270

**c1cc(CS[C@@H]2CC[C@@H]3C[C@H]3NC2)[nH]n1, C11H17N3S**

Frequencies (harmonic, cm-1): 18, 32, 44, 96, 129, 164, 186, 243, 260, 295, 312, 333, 357, 386, 418, 465, 489, 523, 556, 640, 685, 715, 748, 760, 787, 799, 824, 837, 849, 880, 892, 908, 929, 936, 968, 982, 999, 1037, 1038, 1055, 1065, 1079, 1114, 1125, 1128, 1135, 1158, 1174, 1203, 1232, 1234, 1240, 1262, 1271, 1283, 1297, 1306, 1324, 1345, 1365, 1369, 1375, 1408, 1447, 1451, 1466, 1473, 1487, 1496, 1506, 1507, 1526, 1607, 2958, 3034, 3044, 3048, 3057, 3066, 3077, 3086, 3095, 3112, 3142, 3163, 3236, 3252, 3270, 3501, 3662
Zero-point energy: 172.7 kcal/mol
Entropy at 298.15 K (vibrations below 60 cm^-1 counted as 60): 489.7 J/(mol K)
Rotational constants (GHz): 0.834, 0.351, 0.316